# Computed enthalpies of isomers (gas phase, 298.15 K)

## C5H7FO2 (±0.4 kcal/mol)

| isomer | ΔH relative to the lowest isomer listed (kcal/mol) |
| --- | --- |
| O=C1OCC[C@H]1CF | 0.0 |
| C=COC(=O)CCF | 15.2 |

## C6H3NO2S (±0.5 kcal/mol)

| isomer | ΔH relative to the lowest isomer listed (kcal/mol) |
| --- | --- |
| C#Cc1nc(C(=O)O)cs1 | 0.0 |
| C#Cc1csc(C(=O)O)n1 | 0.3 |
| C#Cc1cc([N+](=O)[O-])cs1 | 76.6 |
| C#Cc1ccc([N+](=O)[O-])s1 | 78.9 |

## C9H20BNO3 (±0.2 kcal/mol)

| isomer | ΔH relative to the lowest isomer listed (kcal/mol) |
| --- | --- |
| CCO[C@H]1C[C@H]([C@H](C)B(O)O)CCN1 | 0.0 |
| CCO[C@H]1C[C@@H]([C@@H](C)B(O)O)CCN1 | 0.7 |
| CCO[C@H]1C[C@@H]([C@H](C)B(O)O)CCN1 | 2.4 |
| CCO[C@H]1C[C@H]([C@@H](C)B(O)O)CCN1 | 2.6 |

## C9H16N2 (±0.2 kcal/mol)

| isomer | ΔH relative to the lowest isomer listed (kcal/mol) |
| --- | --- |
| C1CC23CCN[C@H]2CC[C@@H]3N1 | 0.0 |
| C1C[C@]23CCN[C@H]2CC[C@H]3N1 | 13.0 |

## C5H6N4O2 (±0.5 kcal/mol)

| isomer | ΔH relative to the lowest isomer listed (kcal/mol) |
| --- | --- |
| COC(=O)/C=C\c1nnn[nH]1 | 0.0 |
| NCc1cnc([N+](=O)[O-])nc1 | 41.0 |
| NCc1cnc([N+](=O)[O-])cn1 | 41.7 |
| NNc1ncccc1[N+](=O)[O-] | 46.9 |

## C7H11F (±0.18 kcal/mol)

| isomer | ΔH relative to the lowest isomer listed (kcal/mol) |
| --- | --- |
| C/C(=C\F)C1CCC1 | 0.0 |
| C/C(=C/F)C1CCC1 | 1.0 |

## C13H12N2 (±0.7 kcal/mol)

| isomer | ΔH relative to the lowest isomer listed (kcal/mol) |
| --- | --- |
| CN(C)c1ccc2cccc(C#N)c2c1 | 0.0 |
| C=Cc1ncccc1-c1ccc(N)cc1 | 3.5 |
| C=CCC[C@H](C#N)c1ccc(C#N)cc1 | 17.6 |
| c1cc([C@H]2C[C@@H]2c2ccncc2)ccn1 | 19.6 |
| C#CCc1ccc(-c2ccc(N)cc2)[nH]1 | 32.1 |

## C10H11N5O5 (±0.3 kcal/mol)

| isomer | ΔH relative to the lowest isomer listed (kcal/mol) |
| --- | --- |
| CC(=O)N[C@H](C#CC(=O)O)c1nnc(NC/C=N/O)o1 | 0.0 |
| CC(=O)N[C@H](C#CC(=O)O)c1nnc(NC/C=N\O)o1 | 1.3 |